Reaction energies, calculated (gas phase, 298.15 K, ±0.6 to 1.2 kcal/mol)

reaction: type; ΔH (kcal/mol)
NC(=O)c1cccc2cc(S)[nH]c12 + methane (C) -> Cc1cccc2cc(S)[nH]c12 + formamide (NC=O): exchange of groups with methane; 12.4
NC(=O)c1cccc2cc(S)[nH]c12 + chlorine (ClCl) -> NC(=O)c1c(Cl)ccc2cc(S)[nH]c12 + hydrogen chloride (Cl): chlorination of the aromatic ring; -25.9
Cc1nnn([Si](C)(C)C(C#N)[Si](C)(C)CBr)n1 + chlorine (ClCl) -> Cc1nnn([Si](C)(C)C(C#N)[Si](C)(CCl)CBr)n1 + hydrogen chloride (Cl): chlorination of a saturated carbon; -23.9
Cc1nnn([Si](C)(C)C(C#N)[Si](C)(C)CBr)n1 + hydrogen chloride (Cl) -> Cc1nnn([Si](C)(C)C(C#N)[Si](C)(C)CCl)n1 + hydrogen bromide (Br): exchange of bromine for chlorine; 3.1
C=Cc1c[nH]c2cc(N)ccc12 + nitric acid (O[N+](=O)[O-]) -> C=Cc1c([N+](=O)[O-])[nH]c2cc(N)ccc12 + water (O): nitration of the aromatic ring with nitric acid; -30.8
C=Cc1c[nH]c2cc(N)ccc12 + 1,3-butadiene (C=CC=C) -> Nc1ccc2c(C3CC=CCC3)c[nH]c2c1: Diels-Alder reaction with 1,3-butadiene; -36.9
CC(=O)C=C(O)C(N)=O + hydrogen cyanide (C#N) -> CC(O)(C#N)C=C(O)C(N)=O: addition of hydrogen cyanide to the carbonyl group; -0.1
CC(=O)C=C(O)C(N)=O + water (O) -> CC(=O)C(O)C(O)C(N)=O: addition of water to the C=C bond; 0.1
COC(=O)C1CCCCCC2CC21 + methane (C) -> CC1CCCCCC2CC12 + methyl formate (COC=O): exchange of groups with methane; 9.1
COC(=O)C1CCCCCC2CC21 + hydrogen ([H][H]) -> COC(=O)C1CCCCCC(C)C1: opening of the three-membered ring with hydrogen; -30.8
C=C(C=O)C1(C#CNC(=O)NC2Cc3n[nH]nc32)CCC1CN + hydrogen chloride (Cl) -> NCC1CCC1(C#CNC(=O)NC1Cc2n[nH]nc21)C(C=O)CCl: addition of hydrogen chloride to the C=C bond; -12.2
C=C(C=O)C1(C#CNC(=O)NC2Cc3n[nH]nc32)CCC1CN + hydroxylamine (NO) -> C=C(C=NO)C1(C#CNC(=O)NC2Cc3n[nH]nc32)CCC1CN + water (O): oxime formation; -9.7
CC(C)(C)c1ccc(C(C)(C)C)cc1 + nitric acid (O[N+](=O)[O-]) -> CC(C)(C)c1ccc(C(C)(C)C)c([N+](=O)[O-])c1 + water (O): nitration of the aromatic ring with nitric acid; -24.9
CC(C)(C)c1ccc(C(C)(C)C)cc1 + chlorine (ClCl) -> CC(C)(C)c1ccc(C(C)(C)CCl)cc1 + hydrogen chloride (Cl): chlorination of a saturated carbon; -28.8
FCc1cc[nH]n1 + chlorine (ClCl) -> FCc1cc(Cl)[nH]n1 + hydrogen chloride (Cl): chlorination of the aromatic ring; -26.0